**Conformers, computed (gas phase, atoms numbered as in the SMILES, hydrogens last, from a machine-learned potential, ±0.4 kJ/mol)**

**C=C(C)/C(=C/S)C1CC1**

conformer: shape | relative energy (kJ/mol)
1: C1-C2-C4-C5 -169°; C4-C5-S6-H16 -3°; C2-C4-C7-C8 127° | 0.00
2: C1-C2-C4-C5 -50°; C4-C5-S6-H16 -6°; C2-C4-C7-C8 -41° | 4.83
3: C1-C2-C4-C5 -48°; C4-C5-S6-H16 174°; C2-C4-C7-C8 -47° | 5.23

**C=C(C)/C(=C/[Si](C)(C)C)C1CC1**

1: C1-C2-C4-C5 -173°; C4-C5-Si6-C7 97°; C2-C4-C10-C11 136° | 0.00
2: C1-C2-C4-C5 -52°; C4-C5-Si6-C7 -87°; C2-C4-C10-C11 -42° | 5.14
3: C1-C2-C4-C5 -44°; C4-C5-Si6-C7 94°; C2-C4-C10-C11 153° | 11.23

**C=C(C)/C(=C\[Si](C)(C)C)C1CC1**

1: C1-C2-C4-C5 69°; C4-C5-Si6-C7 158°; C2-C4-C10-C11 -135° | 0.00
2: C1-C2-C4-C5 -66°; C4-C5-Si6-C7 -159°; C2-C4-C10-C11 -79° | 1.40

**C=C(C)/C(=C/c1ccc(N)cc1)C1CC1**

1: C1-C2-C4-C5 173°; C4-C5-C6-C7 -149°; C8-C9-N10-H24 27°; C2-C4-C13-C14 -65° | 0.00
2: C1-C2-C4-C5 -47°; C4-C5-C6-C7 29°; C8-C9-N10-H24 -156°; C2-C4-C13-C14 -55° | 7.77
3: C1-C2-C4-C5 -43°; C4-C5-C6-C7 -38°; C8-C9-N10-H24 -27°; C2-C4-C13-C14 147° | 10.89